**Conformers, calculated (gas phase, atoms numbered as in the SMILES, hydrogens last, ±0.1 kcal/mol)**

**CC(=O)N/C=C/C=C/C=C\Cl**

| conformer | shape | relative energy (kcal/mol) |
| --- | --- | --- |
| 1 | C1-C2-N4-C5 -178°; C2-N4-C5-C6 180°; C5-C6-C7-C8 -180°; C7-C8-C9-C10 -180° | 0.00 |
| 2 | C1-C2-N4-C5 0°; C2-N4-C5-C6 180°; C5-C6-C7-C8 -180°; C7-C8-C9-C10 -180° | 1.45 |
| 3 | C1-C2-N4-C5 177°; C2-N4-C5-C6 1°; C5-C6-C7-C8 -179°; C7-C8-C9-C10 -179° | 2.08 |
| 4 | C1-C2-N4-C5 -178°; C2-N4-C5-C6 177°; C5-C6-C7-C8 -25°; C7-C8-C9-C10 179° | 3.43 |
| 5 | C1-C2-N4-C5 0°; C2-N4-C5-C6 0°; C5-C6-C7-C8 -180°; C7-C8-C9-C10 -180° | 4.72 |

**CC(=O)N/C=C/C=C\C=C/Cl**

| conformer | shape | relative energy (kcal/mol) |
| --- | --- | --- |
| 1 | C1-C2-N4-C5 178°; C2-N4-C5-C6 -180°; C5-C6-C7-C8 -180°; C7-C8-C9-C10 -180° | 0.00 |
| 2 | C1-C2-N4-C5 0°; C2-N4-C5-C6 180°; C5-C6-C7-C8 -180°; C7-C8-C9-C10 180° | 1.25 |
| 3 | C1-C2-N4-C5 -177°; C2-N4-C5-C6 -1°; C5-C6-C7-C8 179°; C7-C8-C9-C10 -179° | 1.32 |
| 4 | C1-C2-N4-C5 178°; C2-N4-C5-C6 -179°; C5-C6-C7-C8 179°; C7-C8-C9-C10 -54° | 3.39 |

**CC[C@H]1C[C@H](Oc2nnco2)CO[C@H](C(=O)O)C1**

| conformer | shape | relative energy (kcal/mol) |
| --- | --- | --- |
| 1 | C1-C2-C3-C4 178°; C4-C5-O6-C7 76°; C5-O6-C7-N8 2°; O13-C14-C15-O16 -180°; C14-C15-O17-H32 1°; hydrogen bond O17-H···O13 1.90 Å | 0.00 |
| 2 | C1-C2-C3-C4 175°; C4-C5-O6-C7 162°; C5-O6-C7-N8 -6°; O13-C14-C15-O16 21°; C14-C15-O17-H32 -176° | 1.67 |
| 3 | C1-C2-C3-C4 177°; C4-C5-O6-C7 77°; C5-O6-C7-N8 2°; O13-C14-C15-O16 -131°; C14-C15-O17-H32 179° | 2.03 |
| 4 | C1-C2-C3-C4 169°; C4-C5-O6-C7 -68°; C5-O6-C7-N8 -6°; O13-C14-C15-O16 -169°; C14-C15-O17-H32 -2°; hydrogen bond O17-H···O13 1.95 Å | 2.27 |
| 5 | C1-C2-C3-C4 171°; C4-C5-O6-C7 164°; C5-O6-C7-N8 3°; O13-C14-C15-O16 160°; C14-C15-O17-H32 -179° | 2.30 |

**CC[C@H]1C[C@H](Oc2nnco2)CO[C@@H](C(=O)O)C1**

| conformer | shape | relative energy (kcal/mol) |
| --- | --- | --- |
| 1 | C1-C2-C3-C4 175°; C4-C5-O6-C7 157°; C5-O6-C7-N8 1°; O13-C14-C15-O16 177°; C14-C15-O17-H32 1°; hydrogen bond O17-H···O13 1.88 Å | 0.00 |
| 2 | C1-C2-C3-C4 -73°; C4-C5-O6-C7 157°; C5-O6-C7-N8 0°; O13-C14-C15-O16 -179°; C14-C15-O17-H32 0°; hydrogen bond O17-H···O13 1.88 Å | 0.31 |
| 3 | C1-C2-C3-C4 -58°; C4-C5-O6-C7 158°; C5-O6-C7-N8 1°; O13-C14-C15-O16 177°; C14-C15-O17-H32 1°; hydrogen bond O17-H···O13 1.88 Å | 0.71 |
| 4 | C1-C2-C3-C4 -61°; C4-C5-O6-C7 163°; C5-O6-C7-N8 3°; O13-C14-C15-O16 133°; C14-C15-O17-H32 -179° | 0.99 |
| 5 | C1-C2-C3-C4 66°; C4-C5-O6-C7 78°; C5-O6-C7-N8 2°; O13-C14-C15-O16 -144°; C14-C15-O17-H32 177° | 1.37 |

**CC[C@H]1C[C@@H](Oc2nnco2)CO[C@H](C(=O)O)C1**

| conformer | shape | relative energy (kcal/mol) |
| --- | --- | --- |
| 1 | C1-C2-C3-C4 63°; C4-C5-O6-C7 -79°; C5-O6-C7-N8 -2°; O13-C14-C15-O16 -180°; C14-C15-O17-H32 -1°; hydrogen bond O17-H···O13 1.87 Å | 0.00 |
| 2 | C1-C2-C3-C4 71°; C4-C5-O6-C7 -157°; C5-O6-C7-N8 -3°; O13-C14-C15-O16 -179°; C14-C15-O17-H32 0°; hydrogen bond O17-H···O13 1.90 Å | 0.56 |
| 3 | C1-C2-C3-C4 72°; C4-C5-O6-C7 -79°; C5-O6-C7-N8 1°; O13-C14-C15-O16 -9°; C14-C15-O17-H32 179° | 1.82 |
| 4 | C1-C2-C3-C4 178°; C4-C5-O6-C7 -80°; C5-O6-C7-N8 0°; O13-C14-C15-O16 -7°; C14-C15-O17-H32 179° | 2.05 |

**CC[C@H]1C[C@@H](Oc2nnco2)CO[C@@H](C(=O)O)C1**

| conformer | shape | relative energy (kcal/mol) |
| --- | --- | --- |
| 1 | C1-C2-C3-C4 66°; C4-C5-O6-C7 -79°; C5-O6-C7-N8 0°; O13-C14-C15-O16 178°; C14-C15-O17-H32 0°; hydrogen bond O17-H···O13 1.89 Å | 0.00 |
| 2 | C1-C2-C3-C4 64°; C4-C5-O6-C7 -78°; C5-O6-C7-N8 -1°; O13-C14-C15-O16 19°; C14-C15-O17-H32 -178° | 0.38 |
| 3 | C1-C2-C3-C4 63°; C4-C5-O6-C7 -79°; C5-O6-C7-N8 -2°; O13-C14-C15-O16 166°; C14-C15-O17-H32 1°; hydrogen bond O17-H···O13 1.96 Å | 1.19 |
| 4 | C1-C2-C3-C4 -63°; C4-C5-O6-C7 -156°; C5-O6-C7-N8 0°; O13-C14-C15-O16 165°; C14-C15-O17-H32 2°; hydrogen bond O17-H···O13 1.96 Å | 1.31 |
| 5 | C1-C2-C3-C4 -62°; C4-C5-O6-C7 -78°; C5-O6-C7-N8 -1°; O13-C14-C15-O16 -164°; C14-C15-O17-H32 179° | 1.39 |